Bonds broken and formed, computed (gas phase, 298.15 K, bond dissociation enthalpies in kJ/mol, ±2 kJ/mol)

CC(=O)N(C)CC(C)(C)C + hydrogen bromide (Br) → CC(=O)N(C)CC(C)(C)Br + methane (C)
Broken: C-C in CC(=O)N(C)CC(C)(C)C 362.6, Br-H in hydrogen bromide (Br) 364.7
Formed: C-Br in CC(=O)N(C)CC(C)(C)Br 297.0, C-H in methane (C) 438.0
ΔH = 727.3 - 735.0 = -7.7 kJ/mol

COc1ccc(C(C)N=O)cc1 + hydrogen chloride (Cl) → COc1ccc(C(C)N=O)cc1Cl + hydrogen ([H][H])
Broken: C-H in COc1ccc(C(C)N=O)cc1 471.4, Cl-H in hydrogen chloride (Cl) 431.1
Formed: C-Cl in COc1ccc(C(C)N=O)cc1Cl 397.3, H-H in hydrogen ([H][H]) 435.4
ΔH = 902.5 - 832.7 = 69.8 kJ/mol